Reaction enthalpies from bond strengths (calculated, gas phase, 298.15 K, bond dissociation enthalpies in kJ/mol, from a machine-learned potential, ±2 kJ/mol):

O=CCC(Cl)C(=O)O + hydrogen bromide, Br -> O=C(O)C(Cl)Br + acetaldehyde, CC=O: ΔH 50.1 kJ/mol
  broken: C-C in O=CCC(Cl)C(=O)O 315.8, Br-H in hydrogen bromide, Br 364.7
  formed: C-Br in O=C(O)C(Cl)Br 231.8, C-H in acetaldehyde, CC=O 398.6

C#CC(C=O)CC(=O)O + hydrogen, [H][H] -> formic acid, O=CO + C#CC(C)C=O: ΔH -11.9 kJ/mol
  broken: C-C in C#CC(C=O)CC(=O)O 395.6, H-H in hydrogen, [H][H] 435.4
  formed: C-H in formic acid, O=CO 411.6, C-H in C#CC(C)C=O 431.3